## Calculated conformers (isolated molecules, atoms numbered as in the SMILES, hydrogens last, ±0.4 kJ/mol)

### N#Cc1cc(OC(=O)N2CCCC2)ccn1

conformer: shape | energy above the lowest (kJ/mol)
1: C4-C5-O6-C7 -142°; C5-O6-C7-O8 5°; O6-C7-N9-C10 -175° | 0.0
2: C4-C5-O6-C7 -146°; C5-O6-C7-O8 7°; O6-C7-N9-C10 179° | 0.1
3: C4-C5-O6-C7 41°; C5-O6-C7-O8 7°; O6-C7-N9-C10 -176° | 0.8
4: C4-C5-O6-C7 41°; C5-O6-C7-O8 6°; O6-C7-N9-C10 2° | 1.0

### CN[C@H]1NCCC[C@H](/C=C/c2ccco2)S1

1: C1-N2-C3-N4 64°; C7-C8-C9-C10 120°; C9-C10-C11-C12 -179° | 0.0
2: C1-N2-C3-N4 174°; C7-C8-C9-C10 122°; C9-C10-C11-C12 -180° | 3.9
3: C1-N2-C3-N4 174°; C7-C8-C9-C10 119°; C9-C10-C11-C12 -9° | 8.8
4: C1-N2-C3-N4 -65°; C7-C8-C9-C10 -2°; C9-C10-C11-C12 -180° | 9.2
5: C1-N2-C3-N4 -66°; C7-C8-C9-C10 120°; C9-C10-C11-C12 -9° | 12.6

### CN[C@H]1NCCC[C@H](/C=C\c2ccco2)S1

1: C1-N2-C3-N4 175°; C7-C8-C9-C10 92°; C9-C10-C11-C12 -15° | 0.0
2: C1-N2-C3-N4 69°; C7-C8-C9-C10 100°; C9-C10-C11-C12 175° | 7.0
3: C1-N2-C3-N4 63°; C7-C8-C9-C10 125°; C9-C10-C11-C12 8° | 13.5
4: C1-N2-C3-N4 167°; C7-C8-C9-C10 102°; C9-C10-C11-C12 174° | 15.8

### CN[C@H]1NCCC[C@@H](/C=C/c2ccco2)S1

1: C1-N2-C3-N4 65°; C7-C8-C9-C10 -119°; C9-C10-C11-C12 -178° | 0.0
2: C1-N2-C3-N4 68°; C7-C8-C9-C10 9°; C9-C10-C11-C12 -178° | 2.3
3: C1-N2-C3-N4 68°; C7-C8-C9-C10 3°; C9-C10-C11-C12 -5° | 3.8
4: C1-N2-C3-N4 69°; C7-C8-C9-C10 -116°; C9-C10-C11-C12 6° | 4.0
5: C1-N2-C3-N4 76°; C7-C8-C9-C10 -120°; C9-C10-C11-C12 -180° | 8.1